## Bonds broken and formed, calculated (gas phase, 298.15 K, bond dissociation enthalpies in kcal/mol, from a machine-learned potential, ±0.5 kcal/mol)

CP(C)PCS(C)(=O)=O + C -> CPCS(C)(=O)=O + CPC: ΔH 11.2 kcal/mol
  broken: P-P in CP(C)PCS(C)(=O)=O 61.2, C-H in C 104.7
  formed: P-C in CPCS(C)(=O)=O 74.6, P-H in CPC 80.1

CPBr + OO -> OCPBr + O: ΔH -59.1 kcal/mol
  broken: C-H in CPBr 98.6, O-O in OO 50.1
  formed: C-O in OCPBr 89.2, H-O in O 118.6